Calculated conformers (gas phase, atoms numbered as in the SMILES, hydrogens last, ±0.4 kJ/mol)

C#C[C@H]1CCC[C@H](O)[C@@H]1O:

conformer: shape, relative energy (kJ/mol)
1: C6-C7-O8-H20 -171°; C7-C9-O10-H22 -171°; C2 on C3 equatorial; O8 on C7 axial; O10 on C9 equatorial, 0.00
2: C6-C7-O8-H20 50°; C7-C9-O10-H22 47°; C2 on C3 axial; O8 on C7 equatorial; O10 on C9 axial; hydrogen bond O10-H···O8 2.22 Å, 7.85
3: C6-C7-O8-H20 -73°; C7-C9-O10-H22 159°; C2 on C3 axial; O8 on C7 equatorial; O10 on C9 axial, 11.98
4: C6-C7-O8-H20 -166°; C7-C9-O10-H22 83°; C2 on C3 equatorial; O8 on C7 axial; O10 on C9 equatorial; hydrogen bond O8-H···O10 2.21 Å, 12.45
5: C6-C7-O8-H20 72°; C7-C9-O10-H22 -47°; C2 on C3 equatorial; O8 on C7 axial; O10 on C9 equatorial; hydrogen bond O10-H···O8 2.21 Å, 14.18

C#C[C@H]1CCC[C@@H](O)[C@@H]1O:

1: C6-C7-O8-H20 171°; C7-C9-O10-H22 179°; C2 on C3 equatorial; O8 on C7 equatorial; O10 on C9 equatorial, 0.00
2: C6-C7-O8-H20 -66°; C7-C9-O10-H22 49°; C2 on C3 equatorial; O8 on C7 equatorial; O10 on C9 equatorial, 11.77
3: C6-C7-O8-H20 49°; C7-C9-O10-H22 43°; C2 on C3 equatorial; O8 on C7 equatorial; O10 on C9 equatorial; hydrogen bond O10-H···O8 2.27 Å, 12.34

C#C[C@H]1CCC[C@H](OCC)C1:

1: C6-C7-O8-C9 169°; C7-O8-C9-C10 -171°; C2 on C3 equatorial; O8 on C7 axial, 0.00
2: C6-C7-O8-C9 70°; C7-O8-C9-C10 169°; C2 on C3 equatorial; O8 on C7 axial, 0.21
3: C6-C7-O8-C9 159°; C7-O8-C9-C10 -178°; C2 on C3 axial; O8 on C7 equatorial, 2.04
4: C6-C7-O8-C9 77°; C7-O8-C9-C10 179°; C2 on C3 axial; O8 on C7 equatorial, 2.04

C#C[C@H]1CCC[C@H](P(C)C)[C@H]1O:

1: C6-C7-P8-C9 66°; C7-C11-O12-H29 176°; C2 on C3 equatorial; P8 on C7 axial; O12 on C11 axial, 0.00
2: C6-C7-P8-C9 164°; C7-C11-O12-H29 71°; C2 on C3 axial; P8 on C7 equatorial; O12 on C11 equatorial, 2.24
3: C6-C7-P8-C9 67°; C7-C11-O12-H29 -70°; C2 on C3 equatorial; P8 on C7 axial; O12 on C11 axial, 12.21
4: C6-C7-P8-C9 160°; C7-C11-O12-H29 179°, 17.74
5: C6-C7-P8-C9 171°; C7-C11-O12-H29 174°, 18.31

C#C[C@H]1CCC[C@@H](P(C)C)[C@H]1O:

1: C6-C7-P8-C9 35°; C7-C11-O12-H29 179°; C2 on C3 equatorial; P8 on C7 equatorial; O12 on C11 axial, 0.00
2: C6-C7-P8-C9 -82°; C7-C11-O12-H29 176°; C2 on C3 equatorial; P8 on C7 equatorial; O12 on C11 axial, 2.72
3: C6-C7-P8-C9 159°; C7-C11-O12-H29 173°; C2 on C3 equatorial; P8 on C7 equatorial; O12 on C11 axial, 3.37

C#C[C@H]1CCC[C@@H](P(C)C)[C@@H]1O:

1: C6-C7-P8-C9 -153°; C7-C11-O12-H29 -177°; C2 on C3 equatorial; P8 on C7 equatorial; O12 on C11 equatorial, 0.00
2: C6-C7-P8-C9 -163°; C7-C11-O12-H29 -172°; C2 on C3 equatorial; P8 on C7 equatorial; O12 on C11 equatorial, 3.72
3: C6-C7-P8-C9 37°; C7-C11-O12-H29 49°; C2 on C3 equatorial; P8 on C7 equatorial; O12 on C11 equatorial, 7.67
4: C6-C7-P8-C9 69°; C7-C11-O12-H29 -175°; C2 on C3 equatorial; P8 on C7 equatorial; O12 on C11 equatorial, 9.67